## Reaction thermochemistry, computed (gas phase, 298.15 K, from a machine-learned potential, ±0.03 eV)

reaction                                                                       type                                                ΔH (eV)  ΔG (eV)  log10 K
COOC1OCC(S)C1Cl + Cl (hydrogen chloride) -> COOC1CC(S)CO1 + ClCl (chlorine)    reverse of the chlorination of a saturated carbon   1.197    1.173    -19.8
FC1(Br)CCCC1Br -> FC1=CCCC1 + BrBr (bromine)                                   reverse of the addition of bromine to the C=C bond  1.215    0.717    -12.1
N#CC1CCC(O)CC1Cl + Cl (hydrogen chloride) -> N#CC1CCC(O)CC1 + ClCl (chlorine)  reverse of the chlorination of a saturated carbon   1.239    1.219    -20.6
2 CC(C)C (isobutane) -> CC(C)C(C)(C)C + C (methane)                            reverse of the exchange of groups with methane      -0.081   -0.026   0.4